**Calculated geometry (gas phase, Å, at the energy minimum)**

**COC(COC(C)=O)(OC)P(C)C, C8H17O4P**

30
COC(COC(C)=O)(OC)P(C)C
H 1.4222 -1.7228 4.3069
H 2.1218 0.2208 0.3215
H -1.2163 2.7331 -0.2516
H 2.3136 1.2685 -1.8163
H -2.8934 1.1491 -1.2888
O 2.4138 -0.2289 2.4739
C 1.0096 -1.9813 3.3387
O 0.2526 1.0553 -1.5656
H -3.2832 -0.4267 -1.9698
H -2.0401 1.6556 0.9078
H 1.5714 -1.0338 -0.8270
C -2.4622 0.2326 -1.6858
C 1.4151 1.8717 -1.6775
H -0.9774 2.9472 1.4979
C -1.1259 2.2187 0.7066
O 0.9721 -1.3001 1.1028
C -0.8506 -2.0055 -1.4513
C 1.5620 -1.0560 2.2977
H -0.0756 -1.9106 3.3524
H -1.8631 0.4686 -2.5624
H -1.7053 -2.5998 -1.7739
O 0.0078 1.3703 0.7287
H -0.3321 -1.6292 -2.3336
H 1.2661 2.4906 -2.5573
H 1.2721 -3.0067 3.0854
H 1.5353 2.5048 -0.7993
C 1.2946 -0.4207 0.0272
C 0.0758 0.4310 -0.3158
P -1.4903 -0.6442 -0.3948
H -0.1901 -2.6518 -0.8770

Rotational constants (GHz): 0.934, 0.525, 0.448

**O=S(=O)(/C=C/n1ncnn1)NC1CCCCC1, C9H15N5O2S**

32
O=S(=O)(/C=C/n1ncnn1)NC1CCCCC1
C -0.3679 0.9794 -0.5967
O -2.3792 1.0517 2.6134
H 2.0384 2.1011 -1.4223
C 0.3864 0.4454 -2.9303
S -1.1652 0.6996 1.9535
C 0.7659 1.9066 -3.1451
H -0.0093 -5.8847 2.7152
N 1.7115 -3.2733 3.1100
C 0.0092 2.4414 -0.8053
H 1.1002 -0.8411 2.7515
C -0.7420 0.3101 -1.9125
C 0.2566 -1.4775 2.5347
C -0.9289 -1.0225 2.1422
N 0.5177 -2.8421 2.7074
H 1.5921 1.9812 -3.8530
N -1.4639 0.8181 0.3631
H 1.2609 -0.1034 -2.5684
H 0.2893 2.8806 0.1514
H -2.3147 1.3340 0.1870
H 0.4910 0.4539 -0.1695
O 0.0747 1.3262 2.2879
N 1.6289 -4.5720 3.1596
H -1.7765 -1.6578 1.9350
C 0.3662 -4.8806 2.7767
H 1.3750 3.6247 -1.9797
H -0.8752 2.9760 -1.1695
H -0.0823 2.4363 -3.5889
H -0.9831 -0.7378 -1.7304
N -0.3582 -3.8161 2.4845
H -1.6467 0.7871 -2.3040
H 0.0922 -0.0168 -3.8729
C 1.1368 2.5723 -1.8246

Rotational constants (GHz): 0.654, 0.220, 0.186

**CN(C)c1cccc2ccc(S)cc12, C12H13NS**

27
CN(C)c1cccc2ccc(S)cc12
H 1.8193 -2.8144 -0.7828
N 0.0135 -1.8213 -0.4264
H 1.1898 4.1730 -0.8912
H -1.8193 -2.7758 -0.7159
H 1.4255 -2.6259 0.9391
C 0.8325 3.1803 -0.6524
H -0.4025 3.8363 0.9499
C 0.8258 0.8091 -1.1250
H -0.8180 -3.5331 0.5434
C -0.7995 -3.0215 -0.4293
C 1.3863 -2.1394 -0.0448
S 2.3464 2.4310 -2.7717
H -2.7055 0.0977 2.7630
C -0.5319 1.6979 0.7017
H 2.5012 1.1674 -3.1784
C 1.2637 2.0760 -1.4265
H -1.8511 2.3630 2.2763
C -1.4911 1.5047 1.7252
C -0.0514 2.9900 0.3743
H -0.3873 -3.7142 -1.1615
H 1.9867 -1.2349 -0.0019
C -0.0587 0.5877 -0.0416
C -0.5204 -0.7253 0.2966
H 1.1219 -0.0360 -1.7298
C -1.4712 -0.8693 1.2821
C -1.9632 0.2485 1.9920
H -1.8416 -1.8516 1.5358

Rotational constants (GHz): 0.916, 0.472, 0.325